Relaxed molecules, calculated positions (Å). Atoms in no particular order

atom x y z
C1 -2.569 0.838 -1.289
H2 -2.136 1.325 -0.418
H3 1.386 0.641 2.126
C4 0.048 -0.350 0.164
H5 -3.397 0.206 -0.977
H6 -2.931 1.589 -1.986
C7 0.321 0.880 2.142
H8 1.670 1.071 -0.289
H9 0.200 1.930 1.871
S10 -1.327 -0.130 -2.163
C11 2.542 -0.932 -0.076
H12 2.330 -1.899 0.363
N13 -0.479 0.047 1.255
H14 -1.625 -1.590 -0.266
O15 1.975 -0.720 -1.368
H16 -0.048 0.758 3.157
H17 3.548 -0.554 0.052
H18 -0.172 -1.957 -1.238
C19 1.435 0.013 -0.272
C20 -0.768 -1.168 -0.785

Bonds of each atom but hydrogen, with their lengths:
C1: H2 1.088, H5 1.087, H6 1.087, S10 1.801
C4: N13 1.275, C19 1.499, C20 1.495
C7: H3 1.092, H9 1.091, N13 1.456, H16 1.087
S10: C1 1.801, C20 1.814
C11: H12 1.083, O15 1.427, H17 1.082, C19 1.469
N13: C4 1.275, C7 1.456
O15: C11 1.427, C19 1.425
C19: C4 1.499, H8 1.084, C11 1.469, O15 1.425
C20: C4 1.495, S10 1.814, H14 1.087, H18 1.088

Double bond: C4=N13

SMILES: C/N=C(/CSC)[C@H]1CO1

Atoms in the order of the SMILES: C7, N13, C4, C20, S10, C1, C19, C11, O15

atom x y z
O1 1.315 -0.864 -1.766
C2 -0.085 0.316 -0.282
C3 0.674 -0.952 -0.601
H4 0.396 1.204 -0.674
Br5 -1.780 0.182 -1.299
H6 -0.429 -0.505 1.564
N7 -1.371 2.404 2.095
H8 1.737 -1.718 -1.927
O9 0.677 -1.910 0.122
C10 -0.878 1.455 1.646
N11 -0.257 0.387 1.121

Bonds of each atom but hydrogen, with their lengths:
O1: C3 1.333, H8 0.966
C2: C3 1.512, H4 1.083, Br5 1.981, N11 1.415
C3: O1 1.333, C2 1.512, O9 1.200
Br5: C2 1.981
N7: C10 1.160
O9: C3 1.200
C10: N7 1.160, N11 1.342
N11: C2 1.415, H6 1.011, C10 1.342

Double bond: C3=O9
Triple bond: N7#C10

SMILES: N#CN[C@H](Br)C(=O)O

Atoms in the order of the SMILES: N7, C10, N11, C2, Br5, C3, O9, O1

atom x y z
C1 0.098 0.349 -0.265
H2 4.436 -0.136 2.370
C3 -2.481 -0.957 -0.229
C4 1.437 0.768 0.112
C5 -2.201 0.406 -0.119
H6 -1.711 -1.683 -0.008
C7 3.931 0.626 -0.081
H8 1.507 1.554 0.855
C9 -3.221 1.332 -0.337
H10 5.015 -1.744 1.879
C11 4.341 -0.932 1.625
H12 3.916 1.409 0.686
C13 -4.489 0.910 -0.707
C14 -3.754 -1.389 -0.581
H15 2.433 -0.573 -1.161
Cl16 -6.332 -0.982 -1.272
H17 -5.278 1.624 -0.891
O18 4.717 -0.469 0.345
H19 -3.003 2.384 -0.221
H20 4.433 1.021 -0.963
N21 -0.934 0.894 0.257
H22 0.017 -0.440 -1.019
C23 2.533 0.220 -0.426
H24 -3.979 -2.442 -0.655
H25 3.313 -1.301 1.637
C26 -4.745 -0.450 -0.828

Bonds of each atom but hydrogen, with their lengths:
C1: C4 1.453, N21 1.278, H22 1.094
C3: C5 1.396, H6 1.081, C14 1.390
C4: C1 1.453, H8 1.084, C23 1.338
C5: C3 1.396, C9 1.395, N21 1.409
C7: H12 1.096, O18 1.414, H20 1.089, C23 1.496
C9: C5 1.395, C13 1.387, H19 1.081
C11: H2 1.094, H10 1.085, O18 1.412, H25 1.092
C13: C9 1.387, H17 1.080, C26 1.389
C14: C3 1.390, H24 1.079, C26 1.387
Cl16: C26 1.732
O18: C7 1.414, C11 1.412
N21: C1 1.278, C5 1.409
C23: C4 1.338, C7 1.496, H15 1.086
C26: C13 1.389, C14 1.387, Cl16 1.732

Double bonds: C1=N21, C4=C23
Aromatic bonds: C3:C5, C3:C14, C5:C9, C9:C13, C13:C26, C14:C26

SMILES: COC/C=C/C=N/c1ccc(Cl)cc1

Atoms in the order of the SMILES: C11, O18, C7, C23, C4, C1, N21, C5, C9, C13, C26, Cl16, C14, C3

atom x y z
C1 0.429 -2.034 0.021
C2 -0.590 1.258 0.563
H3 -0.077 3.241 1.508
H4 0.754 -2.885 -0.576
C5 -0.011 -0.859 -0.860
H6 -1.595 1.043 0.880
H7 -2.076 -0.455 -1.148
N8 -1.794 -1.937 0.141
H9 2.305 2.797 0.248
H10 0.480 -0.883 -1.830
C11 0.190 0.474 -0.224
C12 1.402 2.218 0.292
C13 0.207 2.402 0.900
H14 1.199 -1.783 0.744
N15 -0.814 -2.430 0.721
O16 1.413 1.045 -0.400
N17 -1.423 -1.206 -0.984

Bonds of each atom but hydrogen, with their lengths:
C1: H4 1.089, C5 1.533, H14 1.086, N15 1.480
C2: H6 1.076, C11 1.357, C13 1.434
C5: C1 1.533, H10 1.087, C11 1.491, N17 1.459
N8: N15 1.241, N17 1.392
C11: C2 1.357, C5 1.491, O16 1.361
C12: H9 1.074, C13 1.353, O16 1.362
C13: C2 1.434, H3 1.074, C12 1.353
N15: C1 1.480, N8 1.241
O16: C11 1.361, C12 1.362
N17: C5 1.459, H7 1.009, N8 1.392

Double bond: N8=N15
Aromatic bonds: C2:C11, C2:C13, C11:O16, C12:C13, C12:O16

SMILES: c1coc([C@H]2CN=NN2)c1

Atoms in the order of the SMILES: C13, C12, O16, C11, C5, C1, N15, N8, N17, C2

atom x y z
H1 -0.520 2.881 -3.936
H2 -1.312 1.529 -4.483
C3 0.890 -0.879 1.715
C4 -0.494 -0.293 1.408
H5 1.617 -0.057 1.637
H6 0.449 2.113 0.548
Si7 0.948 -1.578 3.460
H8 -1.591 -1.371 -0.846
H9 -1.626 -0.443 -3.125
N10 -0.576 1.877 -3.890
H11 -1.241 -1.083 1.508
C12 -1.171 0.122 -2.321
H13 2.105 -2.329 0.907
H14 -0.726 0.479 2.146
C15 -0.023 2.076 -1.534
C16 -1.148 -0.401 -1.033
C17 -0.609 1.370 -2.587
H18 -0.183 -2.503 3.669
C19 -0.567 0.297 0.024
H20 0.419 3.046 -1.723
N21 1.167 -1.975 0.777
H22 2.219 -2.307 3.661
H23 0.869 -0.480 4.448
H24 1.107 -1.636 -0.177
C25 -0.005 1.543 -0.254

Bonds of each atom but hydrogen, with their lengths:
C3: C4 1.534, H5 1.100, Si7 1.881, N21 1.469
C4: C3 1.534, H11 1.092, H14 1.093, C19 1.506
Si7: C3 1.881, H18 1.476, H22 1.479, H23 1.479
N10: H1 1.007, H2 1.007, C17 1.399
C12: H9 1.083, C16 1.390, C17 1.394
C15: C17 1.397, H20 1.083, C25 1.387
C16: H8 1.083, C12 1.390, C19 1.394
C17: N10 1.399, C12 1.394, C15 1.397
C19: C4 1.506, C16 1.394, C25 1.395
N21: C3 1.469, H13 1.011, H24 1.014
C25: H6 1.084, C15 1.387, C19 1.395

Aromatic bonds: C12:C16, C12:C17, C15:C17, C15:C25, C16:C19, C19:C25

SMILES: Nc1ccc(C[C@H](N)[SiH3])cc1

Atoms in the order of the SMILES: N10, C17, C12, C16, C19, C4, C3, N21, Si7, C25, C15

atom x y z
C1 -1.042 -0.835 -0.318
C2 1.112 -2.006 0.193
H3 -1.324 3.069 -0.863
H4 -1.781 0.781 -1.416
C5 -0.184 -1.445 0.750
O6 0.836 1.796 -0.474
H7 -0.722 -2.263 1.233
H8 2.697 -1.251 -0.676
H9 -0.722 3.507 0.580
C10 -1.159 0.467 -0.585
N11 -1.219 2.770 0.099
H12 0.065 -0.721 1.525
H13 1.642 -2.559 0.971
H14 -1.578 -1.536 -0.949
O15 1.907 -0.911 -0.255
H16 -0.289 1.310 1.186
C17 -0.435 1.569 0.134
H18 1.295 0.946 -0.497
H19 0.902 -2.686 -0.637

Bonds of each atom but hydrogen, with their lengths:
C1: C5 1.500, C10 1.334, H14 1.085
C2: C5 1.518, H13 1.092, O15 1.425, H19 1.093
C5: C1 1.500, C2 1.518, H7 1.092, H12 1.089
O6: C17 1.427, H18 0.966
C10: C1 1.334, H4 1.084, C17 1.502
N11: H3 1.013, H9 1.011, C17 1.435
O15: C2 1.425, H8 0.958
C17: O6 1.427, C10 1.502, N11 1.435, H16 1.093

Double bond: C1=C10

SMILES: N[C@H](O)/C=C\CCO

Atoms in the order of the SMILES: N11, C17, O6, C10, C1, C5, C2, O15

atom x y z
C1 -0.509 0.123 -0.315
H2 -0.563 0.128 -3.305
H3 -1.663 -1.066 1.148
C4 -1.164 -0.118 1.016
H5 -0.259 2.125 2.520
O6 2.838 2.924 2.281
C7 0.744 1.948 2.173
C8 -0.697 -2.928 -2.141
O9 -0.641 -2.184 -0.998
C10 0.330 -0.157 0.930
O11 1.166 3.890 3.272
C12 -0.598 -0.783 -2.734
C13 -0.582 -0.878 -1.380
C14 -0.675 -2.125 -3.230
H15 0.780 -1.140 0.937
H16 -0.491 1.144 -0.668
H17 2.238 0.893 1.213
C18 1.183 0.921 1.451
H19 -0.710 -2.444 -4.256
N20 1.661 2.993 2.600
H21 -1.637 0.725 1.495
H22 -0.747 -3.991 -2.005

Bonds of each atom but hydrogen, with their lengths:
C1: C4 1.503, C10 1.527, C13 1.463, H16 1.080
C4: C1 1.503, H3 1.079, C10 1.497, H21 1.079
O6: N20 1.221
C7: H5 1.076, C18 1.330, N20 1.454
C8: O9 1.365, C14 1.353, H22 1.073
O9: C8 1.365, C13 1.362
C10: C1 1.527, C4 1.497, H15 1.081, C18 1.470
O11: N20 1.225
C12: H2 1.076, C13 1.357, C14 1.433
C13: C1 1.463, O9 1.362, C12 1.357
C14: C8 1.353, C12 1.433, H19 1.075
C18: C7 1.330, C10 1.470, H17 1.082
N20: O6 1.221, C7 1.454, O11 1.225

Double bonds: O6=N20, C7=C18
Aromatic bonds: C8:O9, C8:C14, O9:C13, C12:C13, C12:C14

SMILES: O=[N+]([O-])/C=C/[C@H]1C[C@@H]1c1ccco1

Atoms in the order of the SMILES: O6, N20, O11, C7, C18, C10, C4, C1, C13, C12, C14, C8, O9

atom x y z
C1 0.697 -0.228 -0.106
N2 2.207 2.991 -2.376
H3 -2.889 -0.672 -2.443
H4 1.474 -0.790 2.339
C5 -2.221 -0.498 -1.603
C6 0.145 -1.387 0.692
C7 0.560 -1.361 2.188
H8 0.487 -2.309 0.217
H9 -0.542 0.275 3.163
H10 0.506 3.160 -0.346
C11 -0.646 -0.794 2.961
H12 -2.477 0.427 -1.091
C13 0.826 2.150 -0.567
C14 2.132 0.618 -1.872
S15 -2.489 -1.868 -0.469
O16 -3.860 -1.703 0.067
H17 3.093 2.822 -2.822
H18 2.837 0.425 -2.670
H19 -2.843 -0.983 2.292
C20 1.614 -0.439 -1.132
H21 -0.781 -1.282 3.926
C22 0.314 1.087 0.162
H23 1.929 -1.449 -1.363
C24 -1.365 -1.366 0.806
C25 1.745 1.929 -1.596
H26 -0.412 1.284 0.941
C27 -1.797 -1.048 2.028
H28 2.197 3.882 -1.911
H29 -1.184 -0.485 -1.934
H30 0.742 -2.384 2.518

Bonds of each atom but hydrogen, with their lengths:
C1: C6 1.512, C20 1.392, C22 1.396
N2: H17 1.006, C25 1.396, H28 1.005
C5: H3 1.087, H12 1.088, S15 1.799, H29 1.089
C6: C1 1.512, C7 1.553, H8 1.092, C24 1.514
C7: H4 1.088, C6 1.553, C11 1.541, H30 1.090
C11: C7 1.541, H9 1.093, H21 1.090, C27 1.503
C13: H10 1.082, C22 1.387, C25 1.397
C14: H18 1.082, C20 1.390, C25 1.395
S15: C5 1.799, O16 1.481, C24 1.772
O16: S15 1.481
C20: C1 1.392, C14 1.390, H23 1.083
C22: C1 1.396, C13 1.387, H26 1.083
C24: C6 1.514, S15 1.772, C27 1.335
C25: N2 1.396, C13 1.397, C14 1.395
C27: C11 1.503, H19 1.081, C24 1.335

Double bonds: S15=O16, C24=C27
Aromatic bonds: C1:C20, C1:C22, C13:C22, C13:C25, C14:C20, C14:C25

SMILES: C[S@](=O)C1=CCC[C@@H]1c1ccc(N)cc1

Atoms in the order of the SMILES: C5, S15, O16, C24, C27, C11, C7, C6, C1, C20, C14, C25, N2, C13, C22